Bond lengths and angles, computed (gas phase, atoms numbered as in the SMILES, hydrogens last):

**O=C(/C=C/C1CC1)CS**

{"bond": "O1=C2", "length_angstrom": 1.216}
{"bond": "C2-C3", "length_angstrom": 1.477}
{"bond": "C3=C4", "length_angstrom": 1.339}
{"bond": "C4-C5", "length_angstrom": 1.462}
{"bond": "C5-C6", "length_angstrom": 1.513}
{"bond": "C6-C7", "length_angstrom": 1.492}
{"bond": "C2-C8", "length_angstrom": 1.513}
{"bond": "C8-S9", "length_angstrom": 1.815}
{"bond": "C7-C5", "length_angstrom": 1.514}
{"bond": "C3-H10", "length_angstrom": 1.083}
{"bond": "C4-H11", "length_angstrom": 1.086}
{"bond": "C5-H12", "length_angstrom": 1.081}
{"bond": "C6-H13", "length_angstrom": 1.079}
{"bond": "C6-H14", "length_angstrom": 1.079}
{"bond": "C7-H15", "length_angstrom": 1.079}
{"bond": "C7-H16", "length_angstrom": 1.079}
{"bond": "C8-H17", "length_angstrom": 1.090}
{"bond": "C8-H18", "length_angstrom": 1.085}
{"bond": "S9-H19", "length_angstrom": 1.338}

{"angle": "O1-C2-C3", "value_degrees": 123.3}
{"angle": "O1-C2-C8", "value_degrees": 120.1}
{"angle": "C3-C2-C8", "value_degrees": 116.6}
{"angle": "C2-C3-C4", "value_degrees": 120.7}
{"angle": "C3-C4-C5", "value_degrees": 125.1}
{"angle": "C4-C5-C6", "value_degrees": 118.6}
{"angle": "C4-C5-C7", "value_degrees": 118.1}
{"angle": "C6-C5-C7", "value_degrees": 59.1}
{"angle": "C5-C6-C7", "value_degrees": 60.5}
{"angle": "C6-C7-C5", "value_degrees": 60.4}
{"angle": "C2-C8-S9", "value_degrees": 110.1}

**O=C(/C=C\C1CC1)Cc1ccccc1**

{"bond": "O1=C2", "length_angstrom": 1.218}
{"bond": "C2-C3", "length_angstrom": 1.477}
{"bond": "C3=C4", "length_angstrom": 1.344}
{"bond": "C4-C5", "length_angstrom": 1.462}
{"bond": "C5-C6", "length_angstrom": 1.516}
{"bond": "C6-C7", "length_angstrom": 1.490}
{"bond": "C2-C8", "length_angstrom": 1.520}
{"bond": "C8-C9", "length_angstrom": 1.508}
{"bond": "C9:C10", "length_angstrom": 1.396}
{"bond": "C10:C11", "length_angstrom": 1.389}
{"bond": "C11:C12", "length_angstrom": 1.392}
{"bond": "C12:C13", "length_angstrom": 1.389}
{"bond": "C13:C14", "length_angstrom": 1.392}
{"bond": "C7-C5", "length_angstrom": 1.515}
{"bond": "C14:C9", "length_angstrom": 1.393}
{"bond": "C3-H15", "length_angstrom": 1.083}
{"bond": "C4-H16", "length_angstrom": 1.087}
{"bond": "C5-H17", "length_angstrom": 1.076}
{"bond": "C6-H18", "length_angstrom": 1.080}
{"bond": "C6-H19", "length_angstrom": 1.078}
{"bond": "C7-H20", "length_angstrom": 1.079}
{"bond": "C7-H21", "length_angstrom": 1.080}
{"bond": "C8-H22", "length_angstrom": 1.088}
{"bond": "C8-H23", "length_angstrom": 1.091}
{"bond": "C10-H24", "length_angstrom": 1.083}
{"bond": "C11-H25", "length_angstrom": 1.081}
{"bond": "C12-H26", "length_angstrom": 1.081}
{"bond": "C13-H27", "length_angstrom": 1.081}
{"bond": "C14-H28", "length_angstrom": 1.083}

{"angle": "O1-C2-C3", "value_degrees": 124.2}
{"angle": "O1-C2-C8", "value_degrees": 120.7}
{"angle": "C3-C2-C8", "value_degrees": 115.1}
{"angle": "C2-C3-C4", "value_degrees": 126.0}
{"angle": "C3-C4-C5", "value_degrees": 128.3}
{"angle": "C4-C5-C6", "value_degrees": 117.1}
{"angle": "C4-C5-C7", "value_degrees": 117.1}
{"angle": "C6-C5-C7", "value_degrees": 58.9}
{"angle": "C5-C6-C7", "value_degrees": 60.5}
{"angle": "C6-C7-C5", "value_degrees": 60.6}
{"angle": "C2-C8-C9", "value_degrees": 110.5}
{"angle": "C8-C9-C10", "value_degrees": 119.7}
{"angle": "C8-C9-C14", "value_degrees": 121.4}
{"angle": "C10-C9-C14", "value_degrees": 118.9}

**O=C(/C=C/C1CCC1)CBr**

{"bond": "O1=C2", "length_angstrom": 1.214}
{"bond": "C2-C3", "length_angstrom": 1.479}
{"bond": "C3=C4", "length_angstrom": 1.338}
{"bond": "C4-C5", "length_angstrom": 1.480}
{"bond": "C5-C6", "length_angstrom": 1.552}
{"bond": "C6-C7", "length_angstrom": 1.543}
{"bond": "C7-C8", "length_angstrom": 1.543}
{"bond": "C2-C9", "length_angstrom": 1.514}
{"bond": "C9-Br10", "length_angstrom": 1.944}
{"bond": "C8-C5", "length_angstrom": 1.552}
{"bond": "C3-H11", "length_angstrom": 1.083}
{"bond": "C4-H12", "length_angstrom": 1.087}
{"bond": "C5-H13", "length_angstrom": 1.091}
{"bond": "C6-H14", "length_angstrom": 1.087}
{"bond": "C6-H15", "length_angstrom": 1.090}
{"bond": "C7-H16", "length_angstrom": 1.087}
{"bond": "C7-H17", "length_angstrom": 1.089}
{"bond": "C8-H18", "length_angstrom": 1.087}
{"bond": "C8-H19", "length_angstrom": 1.090}
{"bond": "C9-H20", "length_angstrom": 1.087}
{"bond": "C9-H21", "length_angstrom": 1.083}

{"angle": "O1-C2-C3", "value_degrees": 123.6}
{"angle": "O1-C2-C9", "value_degrees": 119.6}
{"angle": "C3-C2-C9", "value_degrees": 116.8}
{"angle": "C2-C3-C4", "value_degrees": 121.0}
{"angle": "C3-C4-C5", "value_degrees": 125.3}
{"angle": "C4-C5-C6", "value_degrees": 117.9}
{"angle": "C4-C5-C8", "value_degrees": 118.3}
{"angle": "C6-C5-C8", "value_degrees": 87.3}
{"angle": "C5-C6-C7", "value_degrees": 88.5}
{"angle": "C6-C7-C8", "value_degrees": 88.0}
{"angle": "C7-C8-C5", "value_degrees": 88.5}
{"angle": "C2-C9-Br10", "value_degrees": 109.7}

**O=C(/C=C\C1CCC1)CBr**

{"bond": "O1=C2", "length_angstrom": 1.216}
{"bond": "C2-C3", "length_angstrom": 1.475}
{"bond": "C3=C4", "length_angstrom": 1.343}
{"bond": "C4-C5", "length_angstrom": 1.484}
{"bond": "C5-C6", "length_angstrom": 1.546}
{"bond": "C6-C7", "length_angstrom": 1.543}
{"bond": "C7-C8", "length_angstrom": 1.543}
{"bond": "C2-C9", "length_angstrom": 1.515}
{"bond": "C9-Br10", "length_angstrom": 1.943}
{"bond": "C8-C5", "length_angstrom": 1.555}
{"bond": "C3-H11", "length_angstrom": 1.082}
{"bond": "C4-H12", "length_angstrom": 1.087}
{"bond": "C5-H13", "length_angstrom": 1.087}
{"bond": "C6-H14", "length_angstrom": 1.091}
{"bond": "C6-H15", "length_angstrom": 1.088}
{"bond": "C7-H16", "length_angstrom": 1.089}
{"bond": "C7-H17", "length_angstrom": 1.087}
{"bond": "C8-H18", "length_angstrom": 1.087}
{"bond": "C8-H19", "length_angstrom": 1.090}
{"bond": "C9-H20", "length_angstrom": 1.083}
{"bond": "C9-H21", "length_angstrom": 1.087}

{"angle": "O1-C2-C3", "value_degrees": 124.3}
{"angle": "O1-C2-C9", "value_degrees": 119.2}
{"angle": "C3-C2-C9", "value_degrees": 116.5}
{"angle": "C2-C3-C4", "value_degrees": 124.5}
{"angle": "C3-C4-C5", "value_degrees": 127.5}
{"angle": "C4-C5-C6", "value_degrees": 118.7}
{"angle": "C4-C5-C8", "value_degrees": 117.5}
{"angle": "C6-C5-C8", "value_degrees": 87.6}
{"angle": "C5-C6-C7", "value_degrees": 88.4}
{"angle": "C6-C7-C8", "value_degrees": 88.1}
{"angle": "C7-C8-C5", "value_degrees": 88.1}
{"angle": "C2-C9-Br10", "value_degrees": 110.2}

**O=C(/C=C\C1CCC1)CCO**

{"bond": "O1=C2", "length_angstrom": 1.222}
{"bond": "C2-C3", "length_angstrom": 1.477}
{"bond": "C3=C4", "length_angstrom": 1.343}
{"bond": "C4-C5", "length_angstrom": 1.485}
{"bond": "C5-C6", "length_angstrom": 1.545}
{"bond": "C6-C7", "length_angstrom": 1.543}
{"bond": "C7-C8", "length_angstrom": 1.543}
{"bond": "C2-C9", "length_angstrom": 1.513}
{"bond": "C9-C10", "length_angstrom": 1.517}
{"bond": "C10-O11", "length_angstrom": 1.413}
{"bond": "C8-C5", "length_angstrom": 1.555}
{"bond": "C3-H12", "length_angstrom": 1.083}
{"bond": "C4-H13", "length_angstrom": 1.087}
{"bond": "C5-H14", "length_angstrom": 1.088}
{"bond": "C6-H15", "length_angstrom": 1.088}
{"bond": "C6-H16", "length_angstrom": 1.091}
{"bond": "C7-H17", "length_angstrom": 1.087}
{"bond": "C7-H18", "length_angstrom": 1.088}
{"bond": "C8-H19", "length_angstrom": 1.086}
{"bond": "C8-H20", "length_angstrom": 1.090}
{"bond": "C9-H21", "length_angstrom": 1.094}
{"bond": "C9-H22", "length_angstrom": 1.094}
{"bond": "C10-H23", "length_angstrom": 1.093}
{"bond": "C10-H24", "length_angstrom": 1.088}
{"bond": "O11-H25", "length_angstrom": 0.962}

{"angle": "O1-C2-C3", "value_degrees": 122.9}
{"angle": "O1-C2-C9", "value_degrees": 121.1}
{"angle": "C3-C2-C9", "value_degrees": 116.0}
{"angle": "C2-C3-C4", "value_degrees": 124.9}
{"angle": "C3-C4-C5", "value_degrees": 127.5}
{"angle": "C4-C5-C6", "value_degrees": 118.8}
{"angle": "C4-C5-C8", "value_degrees": 117.7}
{"angle": "C6-C5-C8", "value_degrees": 87.6}
{"angle": "C5-C6-C7", "value_degrees": 88.4}
{"angle": "C6-C7-C8", "value_degrees": 88.1}
{"angle": "C7-C8-C5", "value_degrees": 88.0}
{"angle": "C2-C9-C10", "value_degrees": 112.6}
{"angle": "C9-C10-O11", "value_degrees": 112.0}

**O=C(/C=C/C1CCC1)C[SiH3]**

{"bond": "O1=C2", "length_angstrom": 1.219}
{"bond": "C2-C3", "length_angstrom": 1.479}
{"bond": "C3=C4", "length_angstrom": 1.339}
{"bond": "C4-C5", "length_angstrom": 1.482}
{"bond": "C5-C6", "length_angstrom": 1.552}
{"bond": "C6-C7", "length_angstrom": 1.543}
{"bond": "C7-C8", "length_angstrom": 1.543}
{"bond": "C2-C9", "length_angstrom": 1.506}
{"bond": "C9-Si10", "length_angstrom": 1.883}
{"bond": "C8-C5", "length_angstrom": 1.551}
{"bond": "C3-H11", "length_angstrom": 1.084}
{"bond": "C4-H12", "length_angstrom": 1.086}
{"bond": "C5-H13", "length_angstrom": 1.090}
{"bond": "C6-H14", "length_angstrom": 1.087}
{"bond": "C6-H15", "length_angstrom": 1.091}
{"bond": "C7-H16", "length_angstrom": 1.087}
{"bond": "C7-H17", "length_angstrom": 1.089}
{"bond": "C8-H18", "length_angstrom": 1.090}
{"bond": "C8-H19", "length_angstrom": 1.087}
{"bond": "C9-H20", "length_angstrom": 1.090}
{"bond": "C9-H21", "length_angstrom": 1.090}
{"bond": "Si10-H22", "length_angstrom": 1.475}
{"bond": "Si10-H23", "length_angstrom": 1.476}
{"bond": "Si10-H24", "length_angstrom": 1.473}

{"angle": "O1-C2-C3", "value_degrees": 119.5}
{"angle": "O1-C2-C9", "value_degrees": 120.6}
{"angle": "C3-C2-C9", "value_degrees": 119.9}
{"angle": "C2-C3-C4", "value_degrees": 125.2}
{"angle": "C3-C4-C5", "value_degrees": 124.8}
{"angle": "C4-C5-C6", "value_degrees": 118.0}
{"angle": "C4-C5-C8", "value_degrees": 118.6}
{"angle": "C6-C5-C8", "value_degrees": 87.3}
{"angle": "C5-C6-C7", "value_degrees": 88.5}
{"angle": "C6-C7-C8", "value_degrees": 88.0}
{"angle": "C7-C8-C5", "value_degrees": 88.5}
{"angle": "C2-C9-Si10", "value_degrees": 112.6}